Bond lengths and angles of Cn1nccc1C[C@H]1CCCOC1 (computed, gas phase, atoms numbered as in the SMILES, hydrogens last):

bond	length (Å)
C1-N2	1.447
N2:N3	1.348
N3:C4	1.330
C4:C5	1.404
C5:C6	1.383
C6-C7	1.492
C7-C8	1.536
C8-C9	1.531
C9-C10	1.527
C10-C11	1.519
C11-O12	1.419
O12-C13	1.419
C6:N2	1.356
C13-C8	1.523

angle	value (degrees)
C1-N2-N3	119.2
C1-N2-C6	128.0
N3-N2-C6	112.7
N2-N3-C4	104.7
N3-C4-C5	111.6
C4-C5-C6	104.8
C5-C6-C7	130.8
C5-C6-N2	106.1
C7-C6-N2	123.1
C6-C7-C8	113.0
C7-C8-C9	111.6
C7-C8-C13	111.7
C9-C8-C13	108.8
C8-C9-C10	111.2